Enthalpies of homolysis of COCc1cccc(OO)c1 (calculated, gas phase, 298.15 K, ±2 kJ/mol)

bond: radicals formed | enthalpy of homolysis (kJ/mol)
C-H: COCc1cc[c]c(OO)c1 + [H] (hydrogen atom) | 480.8
C-H: COCc1[c]c(OO)ccc1 + [H] (hydrogen atom) | 478.8
C-H: COCc1[c]ccc(OO)c1 + [H] (hydrogen atom) | 476.0
C-H: COCc1c[c]cc(OO)c1 + [H] (hydrogen atom) | 471.2
C-C: [CH2]OC + OOc1c[c]ccc1 | 414.4
C-H: [CH2]OCc1cccc(OO)c1 + [H] (hydrogen atom) | 404.2
O-H: COCc1cccc(O[O])c1 + [H] (hydrogen atom) | 360.4
C-O: [CH3] (methyl radical) + [O]Cc1cccc(OO)c1 | 350.2
C-O: COCc1c[c]ccc1 + [O]O | 348.9
C-H: CO[CH]c1cccc(OO)c1 + [H] (hydrogen atom) | 347.6
C-O: C[O] (methoxy radical) + [CH2]c1cccc(OO)c1 | 304.5
O-O: COCc1cccc([O])c1 + [OH] (hydroxyl radical) | 94.1